# Weakest bonds of unstable molecules, computed (isolated molecules, 298.15 K, ±2 kJ/mol)

molecule: weakest bond, bond dissociation enthalpy (kJ/mol)
- O=[N+]([O-])N1CCOC(C(F)(F)F)C1: N-N, 194.7
- COOC(C)=O: O-O, 151.0